Conformers, calculated (isolated molecules, atoms numbered as in the SMILES, hydrogens last, from a machine-learned potential, ±0.4 kJ/mol):

CC(=O)CC(=O)/C=C\CC(F)(F)F

conformer: shape | ΔE (kJ/mol)
1: C1-C2-C4-C5 84°; C2-C4-C5-O6 -100°; C4-C5-C7-C8 171°; C7-C8-C9-C10 -168°; C8-C9-C10-F11 -60° | 0.00
2: C1-C2-C4-C5 -87°; C2-C4-C5-O6 101°; C4-C5-C7-C8 -170°; C7-C8-C9-C10 161°; C8-C9-C10-F11 59° | 0.02

CC(=O)CC(=O)/C=C\CC=O

1: C1-C2-C4-C5 -70°; C2-C4-C5-O6 118°; C4-C5-C7-C8 165°; C7-C8-C9-C10 -64°; C8-C9-C10-O11 -2° | 0.00
2: C1-C2-C4-C5 85°; C2-C4-C5-O6 -101°; C4-C5-C7-C8 172°; C7-C8-C9-C10 -169°; C8-C9-C10-O11 -2° | 0.30
3: C1-C2-C4-C5 88°; C2-C4-C5-O6 -100°; C4-C5-C7-C8 162°; C7-C8-C9-C10 87°; C8-C9-C10-O11 119° | 2.13

CC(=O)CC(=O)/C=C\CCN

1: C1-C2-C4-C5 -57°; C2-C4-C5-O6 114°; C4-C5-C7-C8 168°; C7-C8-C9-C10 -94°; C8-C9-C10-N11 64° | 0.00
2: C1-C2-C4-C5 -81°; C2-C4-C5-O6 99°; C4-C5-C7-C8 -171°; C7-C8-C9-C10 162°; C8-C9-C10-N11 62° | 2.46
3: C1-C2-C4-C5 -85°; C2-C4-C5-O6 99°; C4-C5-C7-C8 -164°; C7-C8-C9-C10 -90°; C8-C9-C10-N11 180° | 2.46
4: C1-C2-C4-C5 46°; C2-C4-C5-O6 -96°; C4-C5-C7-C8 -10°; C7-C8-C9-C10 -100°; C8-C9-C10-N11 179° | 5.37
5: C1-C2-C4-C5 -75°; C2-C4-C5-O6 6°; C4-C5-C7-C8 167°; C7-C8-C9-C10 87°; C8-C9-C10-N11 -180° | 5.62

CC(=O)CC(=O)/C=C\CCO

1: C1-C2-C4-C5 -59°; C2-C4-C5-O6 109°; C4-C5-C7-C8 175°; C7-C8-C9-C10 -88°; C8-C9-C10-O11 61°; hydrogen bond O11-H···O6 2.06 Å | 0.00
2: C1-C2-C4-C5 -76°; C2-C4-C5-O6 5°; C4-C5-C7-C8 155°; C7-C8-C9-C10 96°; C8-C9-C10-O11 -59°; hydrogen bond O11-H···O6 1.98 Å | 0.77
3: C1-C2-C4-C5 82°; C2-C4-C5-O6 -104°; C4-C5-C7-C8 -169°; C7-C8-C9-C10 -83°; C8-C9-C10-O11 178° | 6.90
4: C1-C2-C4-C5 80°; C2-C4-C5-O6 -104°; C4-C5-C7-C8 -168°; C7-C8-C9-C10 -89°; C8-C9-C10-O11 -61° | 7.55